Computed enthalpies of homolysis (gas phase, 298.15 K, from a machine-learned potential, ±0.6 kcal/mol)

OB(O)c1cnc2c(n1)CCOC2:

| bond | radicals formed | enthalpy of homolysis (kcal/mol) |
| --- | --- | --- |
| B-O | [OH] (hydroxyl radical) + O[B]c1cnc2c(n1)CCOC2 | 153.9 |
| C-B | O[B]O + [c]1cnc2c(n1)CCOC2 | 115.5 |
| O-H | [O]B(O)c1cnc2c(n1)CCOC2 + [H] (hydrogen atom) | 120.1 |
| C-H | OB(O)c1[c]nc2c(n1)CCOC2 + [H] (hydrogen atom) | 108.8 |
| C-H | OB(O)c1cnc2c(n1)[CH]COC2 + [H] (hydrogen atom) | 88.8 |
| C-H | OB(O)c1cnc2c(n1)C[CH]OC2 + [H] (hydrogen atom) | 97.0 |
| C-H | OB(O)c1cnc2c(n1)CCO[CH]2 + [H] (hydrogen atom) | 81.0 |

OB(O)c1cnnc(CSC2CCCNC2)c1:

| bond | radicals formed | enthalpy of homolysis (kcal/mol) |
| --- | --- | --- |
| B-O | [OH] (hydroxyl radical) + O[B]c1cnnc(CSC2CCCNC2)c1 | 148.8 |
| C-B | O[B]O + [c]1cnnc(CSC2CCCNC2)c1 | 115.6 |
| C-C | OB(O)c1c[c]nnc1 + [CH2]SC1CCCNC1 | 94.5 |
| C-S | [CH2]c1cc(B(O)O)cnn1 + [S]C1CCCNC1 | 65.1 |
| C-S | OB(O)c1cnnc(C[S])c1 + [CH]1CCCNC1 | 76.8 |
| O-H | [O]B(O)c1cnnc(CSC2CCCNC2)c1 + [H] (hydrogen atom) | 115.5 |
| C-H | OB(O)c1[c]nnc(CSC2CCCNC2)c1 + [H] (hydrogen atom) | 109.6 |
| C-H | OB(O)c1cnnc([CH]SC2CCCNC2)c1 + [H] (hydrogen atom) | 89.7 |
| C-H | OB(O)c1cnnc(CS[C]2CCCNC2)c1 + [H] (hydrogen atom) | 95.2 |
| C-H | OB(O)c1cnnc(CSC2[CH]CCNC2)c1 + [H] (hydrogen atom) | 99.3 |
| C-H | OB(O)c1cnnc(CSC2C[CH]CNC2)c1 + [H] (hydrogen atom) | 99.7 |
| C-H | OB(O)c1cnnc(CSC2CC[CH]NC2)c1 + [H] (hydrogen atom) | 92.5 |
| N-H | OB(O)c1cnnc(CSC2CCC[N]C2)c1 + [H] (hydrogen atom) | 96.2 |
| C-H | OB(O)c1cnnc(CSC2[CH]NCCC2)c1 + [H] (hydrogen atom) | 92.7 |
| C-H | OB(O)c1[c]c(CSC2CCCNC2)nnc1 + [H] (hydrogen atom) | 108.9 |

OB(O)c1cnncn1:

| bond | radicals formed | enthalpy of homolysis (kcal/mol) |
| --- | --- | --- |
| B-O | [OH] (hydroxyl radical) + O[B]c1cnncn1 | 148.1 |
| C-B | O[B]O + [c]1cnncn1 | 105.7 |
| O-H | [O]B(O)c1cnncn1 + [H] (hydrogen atom) | 114.4 |
| C-H | OB(O)c1[c]nncn1 + [H] (hydrogen atom) | 109.2 |
| C-H | OB(O)c1cnn[c]n1 + [H] (hydrogen atom) | 103.4 |

OB(O)c1cnnnc1C(F)(F)NCN1CCCC1:

| bond | radicals formed | enthalpy of homolysis (kcal/mol) |
| --- | --- | --- |
| B-O | [OH] (hydroxyl radical) + O[B]c1cnnnc1C(F)(F)NCN1CCCC1 | 148.8 |
| C-B | O[B]O + FC(F)(NCN1CCCC1)c1[c]cnnn1 | 118.3 |
| C-C | OB(O)c1[c]nnnc1 + F[C](F)NCN1CCCC1 | 97.4 |
| C-F | OB(O)c1cnnnc1[C](F)NCN1CCCC1 + [F] (fluorine atom) | 109.2 |
| C-N | OB(O)c1cnnnc1[C](F)F + [NH]CN1CCCC1 | 92.5 |
| C-N | [NH]C(F)(F)c1nnncc1B(O)O + [CH2]N1CCCC1 | 84.2 |
| C-N | [CH2]NC(F)(F)c1nnncc1B(O)O + C1CC[N]C1 | 78.5 |
| O-H | [O]B(O)c1cnnnc1C(F)(F)NCN1CCCC1 + [H] (hydrogen atom) | 116.9 |
| C-H | OB(O)c1[c]nnnc1C(F)(F)NCN1CCCC1 + [H] (hydrogen atom) | 108.6 |
| N-H | OB(O)c1cnnnc1C(F)(F)[N]CN1CCCC1 + [H] (hydrogen atom) | 101.3 |
| C-H | OB(O)c1cnnnc1C(F)(F)N[CH]N1CCCC1 + [H] (hydrogen atom) | 92.2 |
| C-H | OB(O)c1cnnnc1C(F)(F)NCN1[CH]CCC1 + [H] (hydrogen atom) | 90.8 |
| C-H | OB(O)c1cnnnc1C(F)(F)NCN1C[CH]CC1 + [H] (hydrogen atom) | 97.9 |